Computed bonds broken and formed (gas phase, 298.15 K, bond dissociation enthalpies in kJ/mol, ±2 kJ/mol):

NC(=O)c1nnsn1 + OO → Oc1nnsn1 + NC(=O)O
Broken: C-C in NC(=O)c1nnsn1 430, O-O in OO 210
Formed: C-O in Oc1nnsn1 498, C-O in NC(=O)O 457
ΔH = 640 - 955 = -315 kJ/mol